Conformers (computed, isolated molecules, atoms numbered as in the SMILES, hydrogens last, machine-learned potential, ±0.4 kJ/mol):

**CO[C@H](C)C=O**

conformer: shape | ΔE (kJ/mol)
1: C1-O2-C3-C4 -170°; O2-C3-C5-O6 -149° | 0.00
2: C1-O2-C3-C4 -70°; O2-C3-C5-O6 166° | 1.91
3: C1-O2-C3-C4 57°; O2-C3-C5-O6 150° | 6.72
4: C1-O2-C3-C4 55°; O2-C3-C5-O6 4° | 11.76

**N#C[C@](O)([SiH3])Cc1ccco1**

1: C2-C3-O4-H12 77°; C2-C3-C6-C7 -59°; C3-C6-C7-C8 111° | 0.00
2: C2-C3-O4-H12 70°; C2-C3-C6-C7 -65°; C3-C6-C7-C8 -87° | 1.59
3: C2-C3-O4-H12 169°; C2-C3-C6-C7 170°; C3-C6-C7-C8 -116° | 3.31
4: C2-C3-O4-H12 -58°; C2-C3-C6-C7 66°; C3-C6-C7-C8 -88° | 4.41
5: C2-C3-O4-H12 -62°; C2-C3-C6-C7 170°; C3-C6-C7-C8 82° | 7.36